## Reaction thermochemistry, calculated (gas phase, 298.15 K, ±0.02 to 0.05 eV)

reaction: type | ΔH (eV) | Gibbs energy of reaction (eV)
C=COC(C=CC(=C)C)c1ccncc1 + hydrogen bromide (Br) = C=COC(C=CC(C)(C)Br)c1ccncc1: addition of hydrogen bromide to the C=C bond | -0.652 | -0.157
C=COC(C=CC(=C)C)c1ccncc1 + chlorine (ClCl) = C=COC(C=CC(=C)C)c1ccnc(Cl)c1 + hydrogen chloride (Cl): chlorination of the aromatic ring | -1.345 | -1.312
C=COC(C=CC(=C)C)c1ccncc1 + hydrogen ([H][H]) = C=C(C)C=CC(OCC)c1ccncc1: hydrogenation of the C=C bond | -1.220 | -0.873
C=COC(C=CC(=C)C)c1ccncc1 + methane (C) = propene (C=CC) + C=COC(C=CC)c1ccncc1: exchange of groups with methane | 0.393 | 0.275
C=COC(C=CC(=C)C)c1ccncc1 + bromine (BrBr) = C=COC(C=CC(C)(Br)CBr)c1ccncc1: addition of bromine to the C=C bond | -1.040 | -0.507
C=COC(C=CC(=C)C)c1ccncc1 + chlorine (ClCl) = C=COC(C=CC(=C)C)c1ccncc1Cl + hydrogen chloride (Cl): chlorination of the aromatic ring | -1.271 | -1.231
C=COC(C=CC(=C)C)c1ccncc1 + 1,3-butadiene (C=CC=C) = C=C(C)C=CC(OC1CC=CCC1)c1ccncc1: Diels-Alder reaction with 1,3-butadiene | -1.678 | -1.035
C=COC(C=CC(=C)C)c1ccncc1 + nitric acid (O[N+](=O)[O-]) = C=COC(C=CC(=C)C)c1ccnc([N+](=O)[O-])c1 + water (O): nitration of the aromatic ring with nitric acid | -1.260 | -1.186
O=C(CS)OCC(F)(F)F + chlorine (ClCl) = O=C(CS)OC(Cl)C(F)(F)F + hydrogen chloride (Cl): chlorination of a saturated carbon | -1.108 | -1.071
O=C(CS)OCC(F)(F)F + methane (C) = CCOC(=O)CS + fluoroform (FC(F)F): exchange of groups with methane | 0.160 | 0.080
O=C(CS)OCC(F)(F)F + methane (C) = CCS + O=COCC(F)(F)F: exchange of groups with methane | 0.322 | 0.231
O=C(CS)OCC(F)(F)F + chlorine (ClCl) = O=C(OCC(F)(F)F)C(S)Cl + hydrogen chloride (Cl): chlorination of a saturated carbon | -1.053 | -1.014
O=C(CS)OCC(F)(F)F + water (O) = O=C(O)CS + OCC(F)(F)F: hydrolysis of the C(=O)-O bond | 0.077 | 0.002
C#CCNC(=O)CC=C + hydrogen ([H][H]) = C=CCNC(=O)CC=C: hydrogenation of the C#C bond to C=C | -1.825 | -1.427
C#CCNC(=O)CC=C + water (O) = C#CCNC(=O)CCCO: addition of water to the C=C bond | -0.443 | 0.082
C#CCNC(=O)CC=C + hydrogen chloride (Cl) = C#CCNC(=O)CC(C)Cl: addition of hydrogen chloride to the C=C bond | -0.758 | -0.282
C#CCNC(=O)CC=C + hydrogen ([H][H]) = C#CCNC(=O)CCC: hydrogenation of the C=C bond | -1.315 | -0.933
C#CCNC(=O)CC=C + water (O) = aminomethylacetylene (C#CCN) + C=CCC(=O)O: hydrolysis of the C(=O)-N bond | 0.236 | 0.189
C#CCNC(=O)CC=C + methane (C) = propyne (C#CC) + C=CCC(=O)NC: exchange of groups with methane | 0.086 | 0.015
C#CCNC(=O)CC=C + methane (C) = C#CCNC=O + 1-butene (C=CCC): exchange of groups with methane | 0.396 | 0.309
C#CCNC(=O)CC=C + 1,3-butadiene (C=CC=C) = C#CCNC(=O)CC1CC=CCC1: Diels-Alder reaction with 1,3-butadiene | -1.728 | -1.064
COc1cccc(-c2ccccc2)c1 + chlorine (ClCl) = ClCOc1cccc(-c2ccccc2)c1 + hydrogen chloride (Cl): chlorination of a saturated carbon | -1.320 | -1.286
COc1cccc(-c2ccccc2)c1 + nitric acid (O[N+](=O)[O-]) = COc1cccc(-c2ccccc2[N+](=O)[O-])c1 + water (O): nitration of the aromatic ring with nitric acid | -1.152 | -1.085
COc1cccc(-c2ccccc2)c1 + chlorine (ClCl) = COc1ccc(Cl)c(-c2ccccc2)c1 + hydrogen chloride (Cl): chlorination of the aromatic ring | -1.188 | -1.167
COc1cccc(-c2ccccc2)c1 + nitric acid (O[N+](=O)[O-]) = COc1cc(-c2ccccc2)cc([N+](=O)[O-])c1 + water (O): nitration of the aromatic ring with nitric acid | -1.345 | -1.283
COc1cccc(-c2ccccc2)c1 + chlorine (ClCl) = COc1cccc(-c2ccccc2Cl)c1 + hydrogen chloride (Cl): chlorination of the aromatic ring | -1.208 | -1.178
ON=Cc1cn[nH]n1 + nitric acid (O[N+](=O)[O-]) = O=[N+]([O-])c1n[nH]nc1C=NO + water (O): nitration of the aromatic ring with nitric acid | -0.832 | -0.797
ON=Cc1cn[nH]n1 + methane (C) = C=NO + Cc1cn[nH]n1: exchange of groups with methane | 0.310 | 0.190
ON=Cc1cn[nH]n1 + hydrogen ([H][H]) = ONCc1cn[nH]n1: hydrogenation of the C=N bond | -0.522 | -0.174
ON=Cc1cn[nH]n1 + chlorine (ClCl) = ON=Cc1n[nH]nc1Cl + hydrogen chloride (Cl): chlorination of the aromatic ring | -1.049 | -1.044
CNC(=Nc1cccc(C(N)=O)c1)c1cncs1 + hydrogen ([H][H]) = CNC(Nc1cccc(C(N)=O)c1)c1cncs1: hydrogenation of the C=N bond | -0.478 | -0.089
CNC(=Nc1cccc(C(N)=O)c1)c1cncs1 + chlorine (ClCl) = NC(=O)c1cccc(N=C(NCCl)c2cncs2)c1 + hydrogen chloride (Cl): chlorination of a saturated carbon | -1.217 | -1.176
CNC(=Nc1cccc(C(N)=O)c1)c1cncs1 + water (O) = CNC(=Nc1cccc(C(=O)O)c1)c1cncs1 + ammonia (N): hydrolysis of the C(=O)-N bond | -0.002 | 0.002
CNC(=Nc1cccc(C(N)=O)c1)c1cncs1 + methane (C) = CNC=Nc1cccc(C(N)=O)c1 + Cc1cncs1: exchange of groups with methane | 0.211 | 0.049
CNC(=Nc1cccc(C(N)=O)c1)c1cncs1 + chlorine (ClCl) = CNC(=Nc1cccc(C(N)=O)c1)c1scnc1Cl + hydrogen chloride (Cl): chlorination of the aromatic ring | -1.221 | -1.208
CNC(=Nc1cccc(C(N)=O)c1)c1cncs1 + nitric acid (O[N+](=O)[O-]) = CNC(=Nc1cc(C(N)=O)ccc1[N+](=O)[O-])c1cncs1 + water (O): nitration of the aromatic ring with nitric acid | -1.224 | -1.161
CNC(=Nc1cccc(C(N)=O)c1)c1cncs1 + chlorine (ClCl) = CNC(=Nc1ccc(Cl)c(C(N)=O)c1)c1cncs1 + hydrogen chloride (Cl): chlorination of the aromatic ring | -1.172 | -1.141
CNC(=Nc1cccc(C(N)=O)c1)c1cncs1 + methane (C) = CNC(=Nc1cccc(C)c1)c1cncs1 + formamide (NC=O): exchange of groups with methane | 0.376 | 0.228